## Reaction enthalpies from bond strengths (calculated, gas phase, 298.15 K, bond dissociation enthalpies in kJ/mol, ±2 kJ/mol)

[C-]#[N+]CN(C)C + hydrogen sulfide (S) -> [C-]#[N+]CS + dimethylamine (CNC)
Broken: C-N in [C-]#[N+]CN(C)C 322.6, S-H in hydrogen sulfide (S) 380.5
Formed: C-S in [C-]#[N+]CS 275.7, N-H in dimethylamine (CNC) 392.6
ΔH = 703.1 - 668.3 = 34.8 kJ/mol

CC(=O)NN1CCOC(O)C1 + hydrogen bromide (Br) -> bromomethane (CBr) + O=CNN1CCOC(O)C1
Broken: C-C in CC(=O)NN1CCOC(O)C1 365.8, Br-H in hydrogen bromide (Br) 364.7
Formed: C-Br in bromomethane (CBr) 293.5, C-H in O=CNN1CCOC(O)C1 389.3
ΔH = 730.5 - 682.8 = 47.7 kJ/mol

N#CCCOC(F)(F)F + hydrogen fluoride (F) -> FCOC(F)(F)F + acetonitrile (CC#N)
Broken: C-C in N#CCCOC(F)(F)F 344.3, F-H in hydrogen fluoride (F) 570.3
Formed: C-F in FCOC(F)(F)F 483.5, C-H in acetonitrile (CC#N) 403.1
ΔH = 914.6 - 886.6 = 28.0 kJ/mol